Calculated positions (Å), a relaxed molecule. Atoms in the order of the SMILES, hydrogens last

atom	x (Å)	y (Å)	z (Å)
C1	1.450	-0.924	-4.319
C2	1.432	-0.827	-3.118
C3	1.391	-0.674	-1.667
C4	0.885	0.720	-1.253
C5	-0.569	0.975	-1.646
C6	-1.386	0.363	-0.500
C7	-0.591	0.714	0.756
C8	-0.711	-0.281	1.878
O9	-0.736	-1.476	1.719
O10	-0.754	0.318	3.072
C11	-0.768	-0.583	4.186
C12	0.870	0.761	0.269
O13	1.838	0.786	0.982
H14	1.479	-1.024	-5.376
H15	2.387	-0.822	-1.249
H16	0.750	-1.447	-1.238
H17	1.578	1.470	-1.633
H18	-0.752	2.050	-1.698
H19	-0.817	0.548	-2.615
H20	-1.429	-0.722	-0.594
H21	-2.407	0.737	-0.465
H22	-0.832	1.712	1.125
H23	0.132	-1.192	4.184
H24	-1.639	-1.231	4.137
H25	-0.804	0.046	5.067

Bonds of each atom but hydrogen, with their lengths:
C1: C2 1.205, H14 1.062
C2: C1 1.205, C3 1.460
C3: C2 1.460, C4 1.540, H15 1.090, H16 1.092
C4: C3 1.540, C5 1.528, C12 1.523, H17 1.090
C5: C4 1.528, C6 1.535, H18 1.092, H19 1.088
C6: C5 1.535, C7 1.527, H20 1.090, H21 1.088
C7: C6 1.527, C8 1.504, C12 1.541, H22 1.091
C8: C7 1.504, O9 1.206, O10 1.337
O9: C8 1.206
O10: C8 1.337, C11 1.433
C11: O10 1.433, H23 1.087, H24 1.087, H25 1.083
C12: C4 1.523, C7 1.541, O13 1.203
O13: C12 1.203

Double bonds: C8=O9, C12=O13
Triple bond: C1#C2

SMILES: C#CC[C@H]1CC[C@@H](C(=O)OC)C1=O